Calculated positions (nm), relaxed molecules. Atoms in the order of the SMILES, hydrogens last

N#C[C@H](CF)CCF:

15
N#C[C@H](CF)CCF
N 0.0886 -0.0329 0.2643
C 0.0795 -0.0135 0.1507
C 0.0638 0.0144 0.0076
C 0.1120 0.1563 -0.0193
F 0.1058 0.1800 -0.1553
C -0.0815 -0.0060 -0.0361
C -0.1271 -0.1489 -0.0204
F -0.0481 -0.2310 -0.0999
H 0.1278 -0.0548 -0.0474
H 0.0484 0.2292 0.0309
H 0.2151 0.1694 0.0129
H -0.1469 0.0585 0.0228
H -0.0899 0.0238 -0.1405
H -0.2303 -0.1607 -0.0530
H -0.1173 -0.1835 0.0824

Bonds of each atom but hydrogen, with their lengths:
N1: C2 0.1156
C2: N1 0.1156, C3 0.1466
C3: C2 0.1466, C4 0.1523, C6 0.1531, H9 0.1091
C4: C3 0.1523, F5 0.1382, H10 0.1090, H11 0.1088
F5: C4 0.1382
C6: C3 0.1531, C7 0.1508, H12 0.1091, H13 0.1089
C7: C6 0.1508, F8 0.1389, H14 0.1089, H15 0.1089
F8: C7 0.1389

Triple bond: N1#C2

Angles: N1–C2–C3 178°, C2–C3–C4 108°, C2–C3–C6 111°, C4–C3–C6 112°, C3–C4–F5 109°, C3–C6–C7 113°, C6–C7–F8 109°

CC(=O)NC1=C[C@H](C(C)(C)C)C1:

29
CC(=O)NC1=C[C@H](C(C)(C)C)C1
C 0.4192 -0.2385 0.0525
C 0.3160 -0.1294 0.0670
O 0.3126 -0.0539 0.1619
N 0.2237 -0.1231 -0.0343
C 0.1182 -0.0330 -0.0369
C 0.0744 0.0664 0.0419
C -0.0400 0.1004 -0.0523
C -0.1835 0.0925 0.0006
C -0.2802 0.1034 -0.1170
C -0.2091 -0.0376 0.0764
C -0.2055 0.2101 0.0956
C 0.0125 -0.0167 -0.1426
H 0.4333 -0.2698 -0.0507
H 0.3876 -0.3246 0.1111
H 0.5134 -0.2026 0.0930
H 0.2311 -0.1882 -0.1104
H 0.1093 0.1074 0.1352
H -0.0273 0.1971 -0.1021
H -0.2644 0.1965 -0.1717
H -0.2670 0.0205 -0.1867
H -0.3837 0.1019 -0.0822
H -0.1943 -0.1252 0.0130
H -0.1427 -0.0467 0.1623
H -0.3120 -0.0399 0.1124
H -0.3073 0.2095 0.1347
H -0.1368 0.2052 0.1802
H -0.1895 0.3050 0.0443
H -0.0563 -0.1005 -0.1538
H 0.0483 0.0142 -0.2409

Bonds of each atom but hydrogen, with their lengths:
C1: C2 0.1509, H13 0.1088, H14 0.1088, H15 0.1086
C2: C1 0.1509, O3 0.1213, N4 0.1372
O3: C2 0.1213
N4: C2 0.1372, C5 0.1388, H16 0.1004
C5: N4 0.1388, C6 0.1342, C12 0.1504
C6: C5 0.1342, C7 0.1520, H17 0.1077
C7: C6 0.1520, C8 0.1531, C12 0.1569, H18 0.1095
C8: C7 0.1531, C9 0.1526, C10 0.1527, C11 0.1528
C9: C8 0.1526, H19 0.1091, H20 0.1091, H21 0.1092
C10: C8 0.1527, H22 0.1091, H23 0.1090, H24 0.1090
C11: C8 0.1528, H25 0.1091, H26 0.1091, H27 0.1091
C12: C5 0.1504, C7 0.1569, H28 0.1090, H29 0.1091

Double bonds: C2=O3, C5=C6

Angles: C1–C2–O3 123°, C1–C2–N4 115°, O3–C2–N4 122°, C2–N4–C5 124°, N4–C5–C6 136°, N4–C5–C12 128°, C6–C5–C12 96°, C5–C6–C7 93°, C6–C7–C8 119°, C6–C7–C12 86°, C8–C7–C12 118°, C7–C8–C9 109°, C7–C8–C10 112°, C7–C8–C11 108°, C9–C8–C10 110°, C9–C8–C11 109°, C10–C8–C11 109°, C5–C12–C7 85°